Reaction enthalpies from bond strengths, computed (isolated molecules, 298.15 K, bond dissociation enthalpies in kcal/mol, from a machine-learned potential, ±0.5 kcal/mol):

CC(C)C1C=CCC=C1 + water (O) -> CC(C)(O)C1C=CCC=C1 + hydrogen ([H][H]): ΔH 15.3 kcal/mol
  broken: C-H in CC(C)C1C=CCC=C1 96.7, O-H in water (O) 118.6
  formed: C-O in CC(C)(O)C1C=CCC=C1 95.9, H-H in hydrogen ([H][H]) 104.1

CC1C=CCC=C1 + hydrogen peroxide (OO) -> CC1C=CC(O)C=C1 + water (O): ΔH -64.2 kcal/mol
  broken: C-H in CC1C=CCC=C1 75.8, O-O in hydrogen peroxide (OO) 50.1
  formed: C-O in CC1C=CC(O)C=C1 71.5, H-O in water (O) 118.6

CN(C)C1C=CC(C2CC2)C=C1 + methane (C) -> CC1C=CC(C2CC2)C=C1 + dimethylamine (CNC): ΔH 0.5 kcal/mol
  broken: C-N in CN(C)C1C=CC(C2CC2)C=C1 54.9, C-H in methane (C) 104.7
  formed: C-C in CC1C=CC(C2CC2)C=C1 65.3, N-H in dimethylamine (CNC) 93.8